Computed positions (Å), relaxed molecules. Atoms in the order of the SMILES, hydrogens last

atom x y z
C1 2.09 -0.61 -0.51
Si2 0.75 0.69 -0.51
C3 1.50 2.39 -0.67
C4 -0.47 0.37 -1.89
C5 -0.18 0.62 1.14
C6 -0.74 -0.72 1.41
C7 -2.01 -1.10 1.17
C8 -2.43 -2.48 1.42
O9 -3.55 -2.90 1.23
H10 2.80 -0.46 0.30
H11 1.66 -1.62 -0.41
H12 2.64 -0.59 -1.45
H13 2.20 2.60 0.14
H14 2.05 2.48 -1.61
H15 0.73 3.16 -0.66
H16 0.03 0.39 -2.86
H17 -0.94 -0.60 -1.78
H18 -1.25 1.13 -1.90
H19 -0.96 1.38 1.12
H20 0.53 0.90 1.93
H21 -0.06 -1.48 1.77
H22 -2.76 -0.41 0.80
H23 -1.63 -3.14 1.81

Bonds of each atom but hydrogen, with their lengths:
C1: Si2 1.87, H10 1.09, H11 1.10, H12 1.09
Si2: C1 1.87, C3 1.86, C4 1.87, C5 1.90
C3: Si2 1.86, H13 1.09, H14 1.09, H15 1.09
C4: Si2 1.87, H16 1.09, H17 1.08, H18 1.09
C5: Si2 1.90, C6 1.48, H19 1.09, H20 1.10
C6: C5 1.48, C7 1.35, H21 1.08
C7: C6 1.35, C8 1.46, H22 1.08
C8: C7 1.46, O9 1.21, H23 1.11
O9: C8 1.21

Double bonds: C6=C7, C8=O9

SMILES: C[Si](C)(C)C/C=C/C=O

---

atom x y z
C1 0.70 3.21 0.78
C2 0.39 2.04 0.23
C3 -0.82 1.23 0.60
C4 -0.45 -0.14 1.19
C5 0.31 -0.98 0.19
C6 -0.47 -1.42 -0.94
C7 -1.18 -1.74 -1.86
C8 -2.01 -2.15 -2.99
N9 1.54 -1.33 0.24
C10 2.34 -0.88 1.37
H11 0.07 3.66 1.53
H12 1.59 3.76 0.48
H13 1.04 1.62 -0.53
H14 -1.42 1.79 1.32
H15 -1.43 1.07 -0.29
H16 0.14 0.00 2.09
H17 -1.36 -0.67 1.45
H18 -2.82 -2.79 -2.66
H19 -1.42 -2.70 -3.72
H20 -2.44 -1.28 -3.49
H21 2.01 -1.35 2.30
H22 2.30 0.20 1.50
H23 3.37 -1.17 1.20

Bonds of each atom but hydrogen, with their lengths:
C1: C2 1.33, H11 1.08, H12 1.09
C2: C1 1.33, C3 1.50, H13 1.08
C3: C2 1.50, C4 1.54, H14 1.09, H15 1.09
C4: C3 1.54, C5 1.51, H16 1.09, H17 1.08
C5: C4 1.51, C6 1.44, N9 1.28
C6: C5 1.44, C7 1.21
C7: C6 1.21, C8 1.46
C8: C7 1.46, H18 1.08, H19 1.09, H20 1.09
N9: C5 1.28, C10 1.46
C10: N9 1.46, H21 1.09, H22 1.09, H23 1.08

Double bonds: C1=C2, C5=N9
Triple bond: C6#C7

SMILES: C=CCC/C(C#CC)=N\C

---

atom x y z
C1 2.45 1.18 0.67
C2 1.10 0.81 0.12
O3 0.24 1.64 -0.12
S4 0.90 -0.90 -0.19
C5 -0.72 -0.92 -1.00
B6 -1.91 -0.77 0.05
O7 -2.71 -1.81 0.40
O8 -2.18 0.42 0.64
H9 2.32 1.96 1.41
H10 2.95 0.32 1.11
H11 3.06 1.57 -0.14
H12 -0.75 -1.86 -1.54
H13 -0.72 -0.11 -1.72
H14 -2.49 -2.63 -0.05
H15 -1.55 1.09 0.37

Bonds of each atom but hydrogen, with their lengths:
C1: C2 1.50, H9 1.08, H10 1.09, H11 1.09
C2: C1 1.50, O3 1.22, S4 1.75
O3: C2 1.22
S4: C2 1.75, C5 1.81
C5: S4 1.81, B6 1.59, H12 1.08, H13 1.08
B6: C5 1.59, O7 1.36, O8 1.36
O7: B6 1.36, H14 0.96
O8: B6 1.36, H15 0.96

Double bond: C2=O3

SMILES: CC(=O)SCB(O)O

---

atom x y z
C1 -2.13 0.96 -2.90
N2 -1.05 0.51 -2.06
C3 -0.49 -0.77 -2.40
C4 -1.01 1.00 -0.78
C5 -0.45 0.52 0.36
C6 0.15 -0.76 0.65
C7 0.75 -1.10 1.80
S8 0.89 -0.04 3.21
C9 2.66 0.23 3.07
O10 0.69 -0.89 4.41
H11 -2.38 1.99 -2.67
H12 -1.83 0.91 -3.95
H13 -3.04 0.35 -2.77
H14 -0.46 -0.86 -3.49
H15 0.52 -0.85 -2.02
H16 -1.08 -1.61 -2.01
H17 -1.47 1.97 -0.71
H18 -0.49 1.21 1.19
H19 0.11 -1.54 -0.10
H20 1.14 -2.10 1.98
H21 2.87 0.76 2.15
H22 2.96 0.83 3.93
H23 3.16 -0.73 3.09

Bonds of each atom but hydrogen, with their lengths:
C1: N2 1.44, H11 1.08, H12 1.09, H13 1.10
N2: C1 1.44, C3 1.44, C4 1.37
C3: N2 1.44, H14 1.09, H15 1.08, H16 1.10
C4: N2 1.37, C5 1.36, H17 1.08
C5: C4 1.36, C6 1.44, H18 1.08
C6: C5 1.44, C7 1.34, H19 1.08
C7: C6 1.34, S8 1.77, H20 1.09
S8: C7 1.77, C9 1.80, O10 1.48
C9: S8 1.80, H21 1.08, H22 1.09, H23 1.08
O10: S8 1.48

Double bonds: C4=C5, C6=C7, S8=O10

SMILES: CN(C)/C=C\C=C/[S@](C)=O

---

atom x y z
O1 0.99 -0.32 1.27
C2 1.05 -1.34 0.63
O3 1.95 -2.30 0.87
C4 0.16 -1.70 -0.53
C5 -0.84 -0.60 -0.83
O6 -2.03 -0.75 -0.69
N7 -0.26 0.53 -1.42
C8 -0.26 1.66 -0.86
C9 -0.77 1.98 0.51
Cl10 -1.71 3.50 0.43
H11 2.48 -2.01 1.62
H12 -0.38 -2.61 -0.27
H13 0.78 -1.90 -1.40
H14 0.17 2.50 -1.41
H15 -1.41 1.20 0.90
H16 0.06 2.15 1.19

Bonds of each atom but hydrogen, with their lengths:
O1: C2 1.21
C2: O1 1.21, O3 1.34, C4 1.51
O3: C2 1.34, H11 0.96
C4: C2 1.51, C5 1.52, H12 1.09, H13 1.09
C5: C4 1.52, O6 1.21, N7 1.40
O6: C5 1.21
N7: C5 1.40, C8 1.26
C8: N7 1.26, C9 1.50, H14 1.09
C9: C8 1.50, Cl10 1.79, H15 1.08, H16 1.09
Cl10: C9 1.79

Double bonds: O1=C2, C5=O6, N7=C8

SMILES: O=C(O)CC(=O)/N=C\CCl

---

atom x y z
O1 -0.11 -1.90 -2.29
C2 1.00 -1.77 -1.85
O3 1.88 -2.76 -1.73
C4 1.56 -0.42 -1.38
O5 2.72 -0.38 -1.02
C6 0.62 0.75 -1.35
C7 -0.19 0.68 -0.08
C8 -1.44 0.06 -0.05
C9 -2.17 -0.01 1.13
C10 -1.63 0.54 2.28
F11 -2.33 0.47 3.42
C12 -0.39 1.15 2.29
C13 0.33 1.21 1.10
H14 2.69 -2.37 -1.37
H15 1.21 1.66 -1.39
H16 -0.04 0.69 -2.22
H17 -1.84 -0.37 -0.96
H18 -3.14 -0.48 1.17
H19 0.00 1.56 3.21
H20 1.30 1.69 1.09

Bonds of each atom but hydrogen, with their lengths:
O1: C2 1.20
C2: O1 1.20, O3 1.33, C4 1.54
O3: C2 1.33, H14 0.97
C4: C2 1.54, O5 1.22, C6 1.50
O5: C4 1.22
C6: C4 1.50, C7 1.51, H15 1.09, H16 1.09
C7: C6 1.51, C8 1.40, C13 1.39
C8: C7 1.40, C9 1.39, H17 1.08
C9: C8 1.39, C10 1.38, H18 1.08
C10: C9 1.38, F11 1.34, C12 1.38
F11: C10 1.34
C12: C10 1.38, C13 1.39, H19 1.08
C13: C7 1.39, C12 1.39, H20 1.08

Double bonds: O1=C2, C4=O5
Aromatic bonds: C7:C8, C7:C13, C8:C9, C9:C10, C10:C12, C12:C13

SMILES: O=C(O)C(=O)Cc1ccc(F)cc1